Conformers, calculated (isolated molecules, atoms numbered as in the SMILES, hydrogens last, ±0.1 kcal/mol)

**C1CC[C@@H]2CCNCN[C@@H]2CC1**

conformer: shape; relative energy (kcal/mol)
1: differs in other angles; 0.00
2: differs in other angles; 0.12
3: differs in other angles; 0.95
4: differs in other angles; 0.98
5: differs in other angles; 2.18

**CS(=O)(=O)CC(=O)O/N=C\c1ccco1**

conformer: shape | relative energy (kcal/mol)
1: C1-S2-C5-C6 -64°; S2-C5-C6-O7 84°; C5-C6-O8-N9 -172°; C6-O8-N9-C10 -155°; N9-C10-C11-C12 11° | 0.00
2: C1-S2-C5-C6 -69°; S2-C5-C6-O7 84°; C5-C6-O8-N9 -4°; C6-O8-N9-C10 167°; N9-C10-C11-C12 0° | 0.92
3: C1-S2-C5-C6 -70°; S2-C5-C6-O7 85°; C5-C6-O8-N9 -4°; C6-O8-N9-C10 164°; N9-C10-C11-C12 1° | 0.95

**CN(C)c1nncc(OCc2c[nH]nn2)n1**

1: C1-N2-C4-N5 9°; C7-C8-O9-C10 178°; C8-O9-C10-C11 -81°; O9-C10-C11-C12 74° | 0.00
2: C1-N2-C4-N5 171°; C7-C8-O9-C10 179°; C8-O9-C10-C11 -71°; O9-C10-C11-C12 -44° | 0.12
3: C1-N2-C4-N5 -164°; C7-C8-O9-C10 179°; C8-O9-C10-C11 -71°; O9-C10-C11-C12 -43° | 0.16
4: C1-N2-C4-N5 9°; C7-C8-O9-C10 -178°; C8-O9-C10-C11 82°; O9-C10-C11-C12 -82° | 0.17
5: C1-N2-C4-N5 -166°; C7-C8-O9-C10 180°; C8-O9-C10-C11 -178°; O9-C10-C11-C12 -66° | 1.11